# Computed bond dissociation enthalpies of O=[N+]([O-])CS(=O)(=O)O (gas phase, 298.15 K, from a machine-learned potential, ±0.5 kcal/mol)

| bond | radicals formed | bond dissociation enthalpy (kcal/mol) |
| --- | --- | --- |
| O-H | [O]S(=O)(=O)C[N+](=O)[O-] + [H] | 112.8 |
| C-H | O=[N+]([O-])[CH]S(=O)(=O)O + [H] | 102.1 |
| O-S | O=[N+]([O-])C[S](=O)=O + [OH] | 92.7 |
| C-S | [CH2][N+](=O)[O-] + O=[S](=O)O | 70.5 |
| C-N | O=[N+][O-] + [CH2]S(=O)(=O)O | 55.7 |